Reaction thermochemistry (computed, gas phase, 298.15 K, ±0.8 kcal/mol)

reaction: ΔH (kcal/mol) | ΔG (kcal/mol) | log10 K
- COC(=O)CNS(=O)(=O)CCc1ccccc1 + ClCl (chlorine) = COC(=O)CNS(=O)(=O)CCc1ccccc1Cl + Cl (hydrogen chloride): -29.9 | -29.5 | 21.6
- COC(=O)CNS(=O)(=O)CCc1ccccc1 + ClCl (chlorine) = COC(=O)CNS(=O)(=O)CCc1cccc(Cl)c1 + Cl (hydrogen chloride): -29.0 | -28.8 | 21.1
- COC(=O)CNS(=O)(=O)CCc1ccccc1 + ClCl (chlorine) = COC(=O)CNS(=O)(=O)CC(Cl)c1ccccc1 + Cl (hydrogen chloride): -27.2 | -26.9 | 19.7
- COC(=O)CNS(=O)(=O)CCc1ccccc1 + O[N+](=O)[O-] (nitric acid) = COC(=O)CNS(=O)(=O)CCc1ccccc1[N+](=O)[O-] + O (water): -28.2 | -26.6 | 19.5
- COC(=O)CNS(=O)(=O)CCc1ccccc1 + O (water) = CO (methanol) + O=C(O)CNS(=O)(=O)CCc1ccccc1: 5.4 | 3.2 | -2.3
- COC(=O)CNS(=O)(=O)CCc1ccccc1 + C (methane) = CCNS(=O)(=O)CCc1ccccc1 + COC=O (methyl formate): 6.3 | 3.8 | -2.8
- COC(=O)CNS(=O)(=O)CCc1ccccc1 + C (methane) = CCS(=O)(=O)NCC(=O)OC + Cc1ccccc1 (toluene): 2.9 | -1.1 | 0.8
- COC(=O)CNS(=O)(=O)CCc1ccccc1 + ClCl (chlorine) = COC(=O)CNS(=O)(=O)C(Cl)Cc1ccccc1 + Cl (hydrogen chloride): -26.2 | -26.0 | 19.1
- COC(=O)CNS(=O)(=O)CN + ClCl (chlorine) = COC(=O)CNS(=O)(=O)C(N)Cl + Cl (hydrogen chloride): -28.5 | -27.5 | 20.1
- COC(=O)CNS(=O)(=O)CN + C (methane) = CCNS(=O)(=O)CN + COC=O (methyl formate): 7.8 | 5.0 | -3.6
- COC(=O)CNS(=O)(=O)CN + C (methane) = CNS(=O)(=O)CN + COC(C)=O (methyl acetate): 3.5 | -0.7 | 0.5
- COC(=O)CNS(=O)(=O)CN + O (water) = CO (methanol) + NCS(=O)(=O)NCC(=O)O: 5.5 | 3.6 | -2.6
- COC(=O)CNS(=O)(=O)CN + ClCl (chlorine) = NCS(=O)(=O)NCC(=O)OCCl + Cl (hydrogen chloride): -27.5 | -27.1 | 19.9
- COC(=O)CNS(=O)(=O)CN(C)C + O (water) = CN(C)CS(=O)(=O)NCC(=O)O + CO (methanol): 4.0 | 3.8 | -2.8
- COC(=O)CNS(=O)(=O)CN(C)C + C (methane) = CCNS(=O)(=O)CN(C)C + COC=O (methyl formate): 6.9 | 4.5 | -3.3
- COC(=O)CNS(=O)(=O)CN(C)C + ClCl (chlorine) = COC(=O)CNS(=O)(=O)C(Cl)N(C)C + Cl (hydrogen chloride): -30.7 | -29.6 | 21.7
- COC(=O)CNS(=O)(=O)CN(C)C + C (methane) = CNS(=O)(=O)CN(C)C + COC(C)=O (methyl acetate): 1.8 | -1.4 | 1.0
- COC(=O)CNS(=O)(=O)CN(C)C + ClCl (chlorine) = COC(=O)CNS(=O)(=O)CN(C)CCl + Cl (hydrogen chloride): -35.5 | -34.4 | 25.2
- COC(=O)CNS(=O)(=O)CNC(C)=O + ClCl (chlorine) = CC(=O)NCS(=O)(=O)NCC(=O)OCCl + Cl (hydrogen chloride): -27.3 | -26.5 | 19.4
- COC(=O)CNS(=O)(=O)CNC(C)=O + O (water) = CC(=O)NCS(=O)(=O)NCC(=O)O + CO (methanol): 3.4 | 2.2 | -1.6
- COC(=O)CNS(=O)(=O)CNC(C)=O + ClCl (chlorine) = COC(=O)CNS(=O)(=O)CNC(=O)CCl + Cl (hydrogen chloride): -24.6 | -23.9 | 17.5
- COC(=O)CNS(=O)(=O)CNC(C)=O + C (methane) = CCNS(=O)(=O)CNC(C)=O + COC=O (methyl formate): 7.7 | 4.4 | -3.2
- COC(=O)CNS(=O)(=O)CNC(C)=O + O (water) = CC(=O)O (acetic acid) + COC(=O)CNS(=O)(=O)CN: 4.9 | 2.8 | -2.1